Distorted molecules: computed positions (Å) and forces (meV/Å, ±9); atoms in the order of the SMILES, hydrogens last

# COP(=O)(CSC)OC

Energy above the relaxed shape: 4750 meV

atom	x (Å)	y (Å)	z (Å)	Fx (meV/Å)	Fy (meV/Å)	Fz (meV/Å)
C1	1.045	2.393	0.235	-10904	-8409	-6153
O2	0.980	0.841	0.728	3199	2553	376
P3	0.030	-0.270	0.375	-8074	3910	4348
O4	-1.349	0.444	0.005	3904	-3022	659
C5	0.726	-1.419	-0.551	-2675	-2723	-7242
S6	0.888	-0.408	-2.329	467	-662	1335
C7	-0.843	-0.456	-2.899	587	530	-2040
O8	-0.024	-1.214	1.774	-371	1723	-735
C9	-0.630	-0.729	3.050	2353	1226	-1681
H10	-0.077	2.454	0.204	1243	1200	-57
H11	1.501	2.662	0.933	6863	5187	10250
H12	1.452	2.271	-0.660	1912	211	-3661
H13	-0.143	-2.171	-1.023	2546	1458	1927
H14	1.624	-1.819	-0.203	1296	-792	106
H15	-1.089	-1.504	-3.085	-333	87	388
H16	-0.793	-0.021	-4.048	-253	-515	3158
H17	-1.455	0.061	-2.119	154	-335	-1129
H18	-1.539	-0.238	2.827	-1449	-375	-74
H19	-0.593	-1.608	3.656	-547	-159	538
H20	-0.035	0.119	3.484	81	-1091	-312

# CS/C=C(/C1CC1)P(C)C

Energy above the relaxed shape: 4979 meV

atom	x (Å)	y (Å)	z (Å)	Fx (meV/Å)	Fy (meV/Å)	Fz (meV/Å)
C1	0.517	2.897	-2.426	11057	-3526	-5332
S2	0.458	1.061	-2.519	132	1966	2474
C3	0.664	1.019	-0.691	-1622	-3181	-1936
C4	0.135	-0.046	-0.030	1617	3257	3027
C5	0.122	-0.074	1.490	2903	-1119	2252
C6	0.300	1.205	2.242	-1944	1121	412
C7	-1.055	0.378	2.423	5775	-1922	1633
P8	-0.833	-1.160	-0.813	-1206	-5538	-1290
C9	0.521	-2.317	-1.575	1529	4329	1798
C10	-1.290	-2.457	0.639	-837	9417	-1062
H11	1.558	3.341	-1.925	-2660	-1571	-760
H12	-0.154	3.514	-2.258	-7096	4689	2180
H13	0.850	3.160	-3.572	-967	-465	2383
H14	1.209	1.819	-0.326	899	1239	927
H15	0.901	-0.903	2.027	-2468	1912	-1754
H16	0.905	1.286	3.134	252	-325	-174
H17	0.142	2.217	1.764	229	-1451	302
H18	-1.248	-0.157	3.386	164	574	-1279
H19	-1.760	0.800	1.892	-3963	1826	-2141
H20	1.105	-1.751	-2.305	-330	-302	-319
H21	1.266	-2.659	-0.862	234	794	941
H22	0.260	-3.228	-1.858	-2235	-3607	-2250
H23	-0.539	-2.777	1.162	4040	-1117	3420
H24	-1.669	-3.145	0.150	-3621	-6769	-4755
H25	-2.115	-1.881	1.026	119	-233	1300